**Calculated geometry and vibrations of c1ccc(C[C@@]23CCCCC[C@@H]2C[C@H]2CCCC[C@H]2N3)cc1, C21H31N (isolated molecules, Å, at the energy minimum)**

Frequencies (harmonic, cm-1): 28, 44, 54, 81, 98, 111, 155, 185, 195, 225, 242, 258, 277, 292, 330, 348, 357, 362, 383, 394, 416, 427, 446, 456, 476, 482, 513, 566, 590, 618, 629, 650, 661, 686, 718, 764, 783, 794, 813, 819, 837, 845, 850, 861, 866, 868, 902, 912, 922, 935, 938, 959, 974, 987, 993, 1002, 1006, 1018, 1025, 1036, 1051, 1055, 1061, 1075, 1086, 1091, 1105, 1110, 1118, 1139, 1146, 1157, 1169, 1172, 1191, 1193, 1200, 1225, 1233, 1240, 1250, 1262, 1276, 1278, 1289, 1296, 1316, 1327, 1336, 1339, 1341, 1348, 1353, 1366, 1371, 1373, 1378, 1380, 1387, 1391, 1395, 1397, 1402, 1410, 1415, 1418, 1477, 1479, 1482, 1484, 1487, 1491, 1492, 1497, 1499, 1505, 1507, 1513, 1527, 1531, 1628, 1652, 2994, 3005, 3010, 3011, 3012, 3013, 3014, 3016, 3019, 3028, 3028, 3032, 3032, 3044, 3052, 3058, 3060, 3071, 3071, 3072, 3075, 3079, 3085, 3095, 3107, 3168, 3170, 3184, 3193, 3206, 3506
Zero-point energy: 1275 kJ/mol
Entropy at 298.15 K (vibrations below 60 cm^-1 counted as 60): 573.9 J/(mol K)
Rotational constants (GHz): 0.354, 0.271, 0.196

53
C21H31N
C 2.087 3.416 -1.293
H -2.461 0.140 -1.341
H 0.213 -3.965 -1.135
C -0.067 -2.059 -0.203
C -1.870 -0.391 -0.587
C -2.851 0.446 2.903
C -1.972 1.705 0.834
C -0.524 -0.562 2.486
H -2.345 2.335 0.021
C -2.012 -0.817 2.727
C 0.001 0.020 1.144
H 0.010 -2.829 -3.452
C 3.701 1.641 -1.157
H 0.397 -0.086 -2.178
H -0.464 1.181 -0.547
H -1.383 2.366 1.477
H 4.602 1.162 -1.512
C 3.010 1.099 -0.077
H -3.791 0.180 3.392
H -3.790 2.071 1.886
H 0.576 1.868 2.108
H -0.938 -0.557 -3.206
H -2.586 -0.892 0.062
C 3.238 2.799 -1.772
N 0.754 -1.041 0.447
H 1.728 4.325 -1.754
H 1.327 -0.600 -0.263
C 1.397 2.867 -0.218
C -3.179 1.204 1.624
C 0.836 -3.124 -0.818
H -2.445 -1.457 1.957
H 3.775 3.223 -2.609
H -2.325 1.115 3.593
H -3.805 0.580 0.983
C -1.008 -1.457 -1.254
C 0.648 -2.025 -3.071
H -0.201 0.106 3.290
C 1.603 -2.599 -2.029
H 0.503 3.355 0.149
H -2.075 -1.390 3.656
C 1.067 1.080 1.536
H 2.200 -3.402 -2.463
H -1.667 -2.257 -1.612
H 0.027 -1.492 2.637
C -1.057 0.646 0.201
H 1.205 -1.631 -3.922
C -0.231 -0.936 -2.464
H -0.675 -2.526 0.579
H 3.381 0.205 0.407
C 1.838 1.694 0.399
H 1.523 -3.489 -0.054
H 2.311 -1.824 -1.719
H 1.762 0.575 2.210